Geometry (computed, gas phase, Å, at the energy minimum)

**CC(=O)O[C@@H]1C=CCCC1, C8H12O2**

22
CC(=O)O[C@@H]1C=CCCC1 C8H12O2
C -1.3769 -2.3721 2.1374
C -1.5285 -1.0215 1.5012
O -2.5658 -0.4172 1.3924
O -0.3471 -0.5688 1.0507
C -0.3749 0.7244 0.3818
C -0.9300 0.5759 -1.0036
C -0.1612 0.6285 -2.0940
C 1.3293 0.7992 -2.0555
C 1.8902 0.5206 -0.6669
C 1.0530 1.2344 0.3850
H -2.2991 -2.6394 2.6406
H -1.1563 -3.1048 1.3628
H -0.5448 -2.3686 2.8366
H -1.0243 1.3716 0.9697
H -1.9982 0.4308 -1.0872
H -0.6285 0.5499 -3.0685
H 1.7892 0.1415 -2.7948
H 1.5789 1.8203 -2.3629
H 1.8624 -0.5532 -0.4720
H 2.9315 0.8359 -0.6065
H 1.0299 2.3058 0.1707
H 1.4710 1.1069 1.3831

Rotational constants (GHz): 2.794, 0.827, 0.754

**CC(=O)O[C@@H]1C=CCC[C@H]1C(F)F, C9H12F2O2**

25
CC(=O)O[C@@H]1C=CCC[C@H]1C(F)F C9H12F2O2
C -3.0813 -0.7298 -2.0839
C -2.1257 -1.0892 -0.9860
O -2.2156 -2.0477 -0.2642
O -1.1354 -0.1771 -0.8960
C -0.1591 -0.4027 0.1506
C -0.7143 0.0423 1.4699
C -0.0288 0.7992 2.3280
C 1.3800 1.2538 2.0855
C 2.0281 0.4848 0.9410
C 1.0690 0.4006 -0.2415
C 1.7216 -0.1842 -1.4700
F 2.2516 -1.4081 -1.1919
F 2.7519 0.6091 -1.8719
H -3.6039 0.1865 -1.8150
H -3.7945 -1.5347 -2.2177
H -2.5394 -0.5427 -3.0079
H 0.0625 -1.4710 0.1706
H -1.7165 -0.2906 1.7029
H -0.5024 1.1019 3.2537
H 1.9655 1.1322 2.9978
H 1.3793 2.3262 1.8673
H 2.9569 0.9617 0.6322
H 2.2742 -0.5261 1.2712
H 0.7361 1.4059 -0.5142
H 1.0402 -0.3004 -2.3105

Rotational constants (GHz): 0.994, 0.608, 0.436

**CC(=O)O[C@@H]1C=CCC[C@@H]1C1CC1, C11H16O2**

29
CC(=O)O[C@@H]1C=CCC[C@@H]1C1CC1 C11H16O2
C -0.2242 0.3187 -3.7348
C 0.6635 -0.0831 -2.5936
O 1.8260 -0.3856 -2.6932
O -0.0121 -0.0764 -1.4332
C 0.7506 -0.4650 -0.2569
C 0.8800 -1.9578 -0.2076
C 0.1581 -2.7123 0.6244
C -0.8664 -2.1619 1.5722
C -1.2346 -0.7218 1.2369
C 0.0202 0.0971 0.9544
C -0.2643 1.5682 0.8106
C 0.8415 2.5537 1.0534
C -0.2882 2.4255 2.0419
H -0.9379 -0.4808 -3.9269
H -0.7871 1.2132 -3.4801
H 0.3810 0.4858 -4.6185
H 1.7344 -0.0067 -0.3522
H 1.5928 -2.4083 -0.8847
H 0.3160 -3.7844 0.6305
H -0.4715 -2.2175 2.5922
H -1.7522 -2.7993 1.5588
H -1.8737 -0.6994 0.3511
H -1.7949 -0.2685 2.0555
H 0.7078 -0.0290 1.8000
H -0.9724 1.8229 0.0339
H 1.8041 2.1565 1.3427
H 0.8834 3.4421 0.4425
H -0.0729 1.9453 2.9859
H -1.0070 3.2286 2.0947

Rotational constants (GHz): 0.932, 0.679, 0.466